Bonds broken and formed (computed, gas phase, 298.15 K, bond dissociation enthalpies in kcal/mol, ±0.5 kcal/mol)

CC(=N)C(=O)O + hydrogen chloride (Cl) -> O=C(O)Cl + CC=N: ΔH 13.6 kcal/mol
  broken: C-C in CC(=N)C(=O)O 89.6, Cl-H in hydrogen chloride (Cl) 103.0
  formed: C-Cl in O=C(O)Cl 84.1, C-H in CC=N 94.9

CC(=N)C(C)C + chloromethane (CCl) -> CN=C(C)C(C)C + hydrogen chloride (Cl): ΔH -1.6 kcal/mol
  broken: N-H in CC(=N)C(C)C 89.7, C-Cl in chloromethane (CCl) 83.6
  formed: N-C in CN=C(C)C(C)C 71.9, H-Cl in hydrogen chloride (Cl) 103.0

CC(=N)C1CCC1 + ammonia (N) -> N=C(CN)C1CCC1 + hydrogen ([H][H]): ΔH 18.7 kcal/mol
  broken: C-H in CC(=N)C1CCC1 93.2, N-H in ammonia (N) 107.2
  formed: C-N in N=C(CN)C1CCC1 77.6, H-H in hydrogen ([H][H]) 104.1